Bond strengths, calculated (gas phase, 298.15 K, ±0.5 kcal/mol)

CS(=O)(=O)c1cncc(O)c1

bond	radicals formed	bond dissociation enthalpy (kcal/mol)
C-S	[CH3] (methyl radical) + O=[S](=O)c1cncc(O)c1	72.2
C-S	C[S](=O)=O + Oc1c[c]cnc1	81.3
O-H	CS(=O)(=O)c1cncc([O])c1 + [H] (hydrogen atom)	90.3
C-H	[CH2]S(=O)(=O)c1cncc(O)c1 + [H] (hydrogen atom)	104.4
C-H	CS(=O)(=O)c1cn[c]c(O)c1 + [H] (hydrogen atom)	106.6
C-H	CS(=O)(=O)c1[c]ncc(O)c1 + [H] (hydrogen atom)	109.4
C-O	CS(=O)(=O)c1c[c]cnc1 + [OH] (hydroxyl radical)	111.5
C-H	CS(=O)(=O)c1[c]c(O)cnc1 + [H] (hydrogen atom)	114.7

CSC(C)(C)CC(=O)O

bond	radicals formed	bond dissociation enthalpy (kcal/mol)
C-S	C[S] + C[C](C)CC(=O)O	69.5
C-S	[CH3] (methyl radical) + CC(C)([S])CC(=O)O	73.4
C-C	CS[C](C)C + [CH2]C(=O)O	77.9
C-C	CS[C](C)CC(=O)O + [CH3] (methyl radical)	81.4
C-C	[CH2]C(C)(C)SC + O=[C]O	90.8
C-H	CSC(C)(C)[CH]C(=O)O + [H] (hydrogen atom)	92.9
C-H	[CH2]SC(C)(C)CC(=O)O + [H] (hydrogen atom)	93.6
C-H	[CH2]C(C)(CC(=O)O)SC + [H] (hydrogen atom)	101.3
O-H	CSC(C)(C)CC([O])=O + [H] (hydrogen atom)	103.0
C-O	CSC(C)(C)C[C]=O + [OH] (hydroxyl radical)	108.9